Acidities (calculated, gas phase, 298.15 K, from a machine-learned potential, ±0.5 kcal/mol)

COc1ccc(C=C=CS)cc1:

ion formed	atom	deprotonation enthalpy (kcal/mol)
COc1ccc(C=C=C[S-])cc1	S	339.6

COc1ccc(C=C=Cc2ccc(N)cc2)cc1:

ion formed	atom	deprotonation enthalpy (kcal/mol)
COc1ccc(C=C=Cc2ccc([NH-])cc2)cc1	N	359.4

CS(=O)(=O)C=C=CC(F)F:

ion formed	atom	deprotonation enthalpy (kcal/mol)
[CH2-]S(=O)(=O)C=C=CC(F)F	C	354.7

CS(=O)(=O)C=C=CC1CCC1:

ion formed	atom	deprotonation enthalpy (kcal/mol)
[CH2-]S(=O)(=O)C=C=CC1CCC1	C	363.3

CS(=O)(=O)C=C=CCC#N:

ion formed	atom	deprotonation enthalpy (kcal/mol)
CS(=O)(=O)C=C=C[CH-]C#N	C	336.9
[CH2-]S(=O)(=O)C=C=CCC#N	C	356.4